Computed conformers (isolated molecules, atoms numbered as in the SMILES, hydrogens last, ±0.1 kcal/mol)

N[P@H]CCF

conformer: shape | relative energy (kcal/mol)
1: H6-N1-P2-C3 -106°; N1-P2-C3-C4 -59°; P2-C3-C4-F5 60° | 0.00
2: H6-N1-P2-C3 -152°; N1-P2-C3-C4 -54°; P2-C3-C4-F5 179° | 0.16
3: H6-N1-P2-C3 -103°; N1-P2-C3-C4 -56°; P2-C3-C4-F5 177° | 0.67
4: H6-N1-P2-C3 69°; N1-P2-C3-C4 75°; P2-C3-C4-F5 66° | 1.16
5: H6-N1-P2-C3 71°; N1-P2-C3-C4 -175°; P2-C3-C4-F5 65° | 1.32

O=CCOCOCCC(=O)O

1: O1-C2-C3-O4 -4°; C2-C3-O4-C5 -96°; C3-O4-C5-O6 65°; O4-C5-O6-C7 74°; C5-O6-C7-C8 131° | 0.00
2: O1-C2-C3-O4 -175°; C2-C3-O4-C5 171°; C3-O4-C5-O6 -68°; O4-C5-O6-C7 -81°; C5-O6-C7-C8 72° | 0.19
3: O1-C2-C3-O4 -154°; C2-C3-O4-C5 79°; C3-O4-C5-O6 -75°; O4-C5-O6-C7 -89°; C5-O6-C7-C8 77° | 1.02
4: O1-C2-C3-O4 -1°; C2-C3-O4-C5 -97°; C3-O4-C5-O6 64°; O4-C5-O6-C7 71°; C5-O6-C7-C8 -164°; hydrogen bond O11-H···O1 1.98 Å | 1.70
5: O1-C2-C3-O4 2°; C2-C3-O4-C5 -179°; C3-O4-C5-O6 65°; O4-C5-O6-C7 70°; C5-O6-C7-C8 -179° | 1.89

CSc1c([N+](=O)[O-])cc(C=O)c2nn[nH]c12

1: C1-S2-C3-C4 -88°; C3-C4-N5-O6 -133°; C8-C9-C10-O11 1° | 0.00
2: C1-S2-C3-C4 -88°; C3-C4-N5-O6 -139°; C8-C9-C10-O11 179° | 2.82